**Calculated bond strengths of Oc1ccc(Cc2ccccc2)nn1 (isolated molecules, 298.15 K, from a machine-learned potential, ±0.6 kcal/mol)**

| bond | radicals formed | bond dissociation enthalpy (kcal/mol) |
| --- | --- | --- |
| C-O | hydroxyl radical ([OH]) + [c]1ccc(Cc2ccccc2)nn1 | 115.4 |
| C-H | Oc1ccc(Cc2cc[c]cc2)nn1 + hydrogen atom ([H]) | 112.9 |
| C-H | Oc1[c]cc(Cc2ccccc2)nn1 + hydrogen atom ([H]) | 112.8 |
| C-H | Oc1ccc(Cc2c[c]ccc2)nn1 + hydrogen atom ([H]) | 112.6 |
| C-H | Oc1ccc(Cc2[c]cccc2)nn1 + hydrogen atom ([H]) | 112.5 |
| C-H | Oc1c[c]c(Cc2ccccc2)nn1 + hydrogen atom ([H]) | 111.9 |
| O-H | [O]c1ccc(Cc2ccccc2)nn1 + hydrogen atom ([H]) | 98.6 |
| C-C | [CH2]c1ccc(O)nn1 + phenyl radical ([c]1ccccc1) | 92.8 |
| C-C | Oc1cc[c]nn1 + benzyl radical ([CH2]c1ccccc1) | 90.1 |
| C-H | Oc1ccc([CH]c2ccccc2)nn1 + hydrogen atom ([H]) | 84.8 |